# Calculated enthalpies of isomers of C7H9NO3 (isolated molecules, 298.15 K, from a machine-learned potential, ±0.009 eV)

{"isomer": "O=[N+]([O-])/C=C/C=C\\C=C\\CO", "enthalpy_above_the_lowest_of_these_ev": 0.069}
{"isomer": "O=[N+]([O-])/C=C/C=C/C=C/CO", "enthalpy_above_the_lowest_of_these_ev": 0.000}
{"isomer": "O=[N+]([O-])/C=C/C=C\\C=C/CO", "enthalpy_above_the_lowest_of_these_ev": 0.158}
{"isomer": "O=[N+]([O-])/C=C/C=C/C=C\\CO", "enthalpy_above_the_lowest_of_these_ev": 0.082}